Computed enthalpies of isomers (gas phase, 298.15 K)

C7H11FOS (±0.2 kcal/mol):

| isomer | ΔH relative to the lowest isomer listed (kcal/mol) |
| --- | --- |
| CO[C@H]1CCS[C@H]1/C=C\F | 0.5 |
| CO[C@H]1CCS[C@@H]1/C=C/F | 0.4 |
| CO[C@H]1CCS[C@H]1/C=C/F | 0.7 |
| CO[C@H]1CCS[C@@H]1/C=C\F | 0.0 |

C9H20N2O (±0.2 kcal/mol):

| isomer | ΔH relative to the lowest isomer listed (kcal/mol) |
| --- | --- |
| CO[C@H]1CC[C@@H](CN)CC[C@H]1N | 1.3 |
| CO[C@H]1CC[C@H](CN)CC[C@H]1N | 0.9 |
| CO[C@H]1CC[C@@H](CN)CC[C@@H]1N | 0.6 |
| CO[C@H]1CC[C@H](CN)CC[C@@H]1N | 0.0 |

C22H33N (±0.3 kcal/mol):

| isomer | ΔH relative to the lowest isomer listed (kcal/mol) |
| --- | --- |
| c1ccc2c(c1)[C@H](NCC1CCCCCCC1)[C@H]1CCCC[C@H]21 | 1.1 |
| c1ccc2c(c1)[C@H]1CCCC[C@H]1[C@@H]2NCC1CCCCCCC1 | 0.2 |
| c1ccc2c(c1)[C@H]1CCCC[C@@H]1[C@@H]2NCC1CCCCCCC1 | 1.6 |
| c1ccc2c(c1)[C@H](NCC1CCCCCCC1)[C@@H]1CCCC[C@H]21 | 0.0 |

C10H13NO5S (±0.7 kcal/mol):

| isomer | ΔH relative to the lowest isomer listed (kcal/mol) |
| --- | --- |
| CO[C@](O)(Cc1ccc([N+](=O)[O-])cc1)[S@](C)=O | 82.9 |
| COCNS(=O)(=O)c1cccc(OC(C)=O)c1 | 14.8 |
| COc1cccc(S(=O)(=O)NCOC(C)=O)c1 | 9.8 |
| Cc1cc(C(=O)O[C@H](C)O)ncc1S(C)(=O)=O | 0.0 |